Heats of reaction (computed, isolated molecules, 298.15 K, machine-learned potential, ±0.6 kcal/mol)

reaction: ΔH (kcal/mol), Gibbs energy of reaction (kcal/mol)
Oc1nnnn1C(F)F + chlorine (ClCl) = Oc1nnnn1C(F)(F)Cl + hydrogen chloride (Cl): -22.4, -21.4
SC12CCNC1NCS2 + chlorine (ClCl) = SC12SCNC1NCC2Cl + hydrogen chloride (Cl): -30.1, -29.4
SC12CCNC1NCS2 + hydrogen peroxide (OO) = O=S1CNC2NCCC21S + water (O): -54.0, -52.5
SC12CCNC1NCS2 + chlorine (ClCl) = SC12CC(Cl)NC1NCS2 + hydrogen chloride (Cl): -33.6, -33.6
SC1C2CCC12 + hydrogen ([H][H]) = CC1C(C)C1S: -37.8, -30.8
SC1C2CCC12 + hydrogen ([H][H]) = CCC1CC1S: -36.6, -29.6
SC1C2CCC12 + chlorine (ClCl) = SC1C2CC(Cl)C12 + hydrogen chloride (Cl): -31.6, -31.3
SC1C2CCC12 + chlorine (ClCl) = SC1(Cl)C2CCC21 + hydrogen chloride (Cl): -29.0, -28.2
SC1CC(Cl)CN1 + chlorine (ClCl) = SC1CC(Cl)(Cl)CN1 + hydrogen chloride (Cl): -27.7, -27.0
SC1CC(Cl)CN1 = SC1C=CCN1 + hydrogen chloride (Cl): 13.2, 2.2
SC1CC(Cl)CN1 = SC1CC=CN1 + hydrogen chloride (Cl): 9.4, -1.3
SC1CC(Cl)CN1 + chlorine (ClCl) = SC1CC(Cl)C(Cl)N1 + hydrogen chloride (Cl): -34.5, -34.1
SC1CCC2CCSC12 + hydrogen peroxide (OO) = O=S1CCC2CCC(S)C21 + water (O): -51.4, -50.2
SC1CCC2CCSC12 + chlorine (ClCl) = SC1CCC2(Cl)CCSC12 + hydrogen chloride (Cl): -31.4, -30.6
SC1CCC2CCSC12 + chlorine (ClCl) = SC1C(Cl)CC2CCSC21 + hydrogen chloride (Cl): -30.1, -29.4
SC1CCCC2CCC12 + hydrogen ([H][H]) = SC1CCCCCCC1: -23.3, -15.2
SC1CCCC2CCC12 + hydrogen ([H][H]) = CC1CCCC(S)C1C: -35.8, -28.7
SC1CCCC2CCC12 + chlorine (ClCl) = SC1CCCC2(Cl)CCC12 + hydrogen chloride (Cl): -35.1, -34.5
SC1CCCC2CCC12 + chlorine (ClCl) = SC1(Cl)CCCC2CCC21 + hydrogen chloride (Cl): -30.6, -29.7
SC1CCCCCC1 + chlorine (ClCl) = SC1CCCCCC1Cl + hydrogen chloride (Cl): -31.3, -30.3
SC1CCCCCC1 + chlorine (ClCl) = SC1CCCCC(Cl)C1 + hydrogen chloride (Cl): -31.4, -30.6
SC1CCCCCCC1 + chlorine (ClCl) = SC1CCCCC(Cl)CC1 + hydrogen chloride (Cl): -31.8, -31.3
SC1CCCCCCC1 + chlorine (ClCl) = SC1(Cl)CCCCCCC1 + hydrogen chloride (Cl): -31.3, -30.4
SC1CCCCOC1 + chlorine (ClCl) = SC1COCCC(Cl)C1 + hydrogen chloride (Cl): -30.9, -30.8
SC1CCCCOC1 + chlorine (ClCl) = SC1CCCC(Cl)OC1 + hydrogen chloride (Cl): -35.5, -35.2
SC1CCCNC1 + chlorine (ClCl) = SC1CCCNC1Cl + hydrogen chloride (Cl): -35.8, -35.0
SC1CCCNC1 + chlorine (ClCl) = SC1CCC(Cl)NC1 + hydrogen chloride (Cl): -32.0, -31.5